Computed bonds broken and formed (gas phase, 298.15 K, bond dissociation enthalpies in kcal/mol, machine-learned potential, ±0.5 kcal/mol)

FCc1cnc[nH]1 + chlorine (ClCl) → FC(Cl)c1cnc[nH]1 + hydrogen chloride (Cl): ΔH -29.8 kcal/mol
  broken: C-H in FCc1cnc[nH]1 88.3, Cl-Cl in chlorine (ClCl) 57.8
  formed: C-Cl in FC(Cl)c1cnc[nH]1 72.9, H-Cl in hydrogen chloride (Cl) 103.0